**Heats of reaction, calculated (isolated molecules, 298.15 K, ±3 kJ/mol)**

reaction: reaction enthalpy (kJ/mol) | Gibbs energy of reaction (kJ/mol)
C#CC1OCOO1 + [H][H] = C=CC1OCOO1: -195 | -158
CC(=O)OCC(=O)c1cccc(CO)c1 + ClCl = CC(=O)OC(Cl)C(=O)c1cccc(CO)c1 + Cl: -109 | -106
CNC(=O)C(N)c1ccc(C)cc1 + O = CN + Cc1ccc(C(N)C(=O)O)cc1: 39 | 37
C#Cc1cncc(F)c1 + ClCl = C#Cc1cnc(Cl)c(F)c1 + Cl: -119 | -117
C#CCC1C=C1[SiH3] + [H][H] = C=CCC1C=C1[SiH3]: -167 | -131
O=Cc1cc(Cc2ccccc2)ccc1Cl + O = OC(O)c1cc(Cc2ccccc2)ccc1Cl: -16 | 32
C=CCC[SiH2]CF + C=CC=C = FC[SiH2]CCC1CC=CCC1: -166 | -104
C=CC1CC([N+](=O)[O-])CCC1=O + [H][H] = CCC1CC([N+](=O)[O-])CCC1=O: -133 | -94